Electron affinities of radicals, computed (gas phase, 298.15 K, ±0.02 eV)

{"radical": "CC(C)(C)c1cccc([NH])c1", "anion": "CC(C)(C)c1cccc([NH-])c1", "electron_affinity_ev": 1.621}
{"radical": "CC(C)c1cccc(CC[O])c1", "anion": "CC(C)c1cccc(CC[O-])c1", "electron_affinity_ev": 2.106}